## Enthalpies of homolysis of N#CCC1CC=CC(=O)C1, calculated (isolated molecules, 298.15 K, machine-learned potential, ±0.5 kcal/mol)

bond: radicals formed | enthalpy of homolysis (kcal/mol)
C-C: [CH2]C#N + O=C1C=CC[CH]C1 | 82.0
C-H: N#CCC1[CH]C=CC(=O)C1 + [H] (hydrogen atom) | 83.9
C-H: N#C[CH]C1CC=CC(=O)C1 + [H] (hydrogen atom) | 93.6
C-H: N#CCC1[CH]C(=O)C=CC1 + [H] (hydrogen atom) | 93.9
C-H: N#CC[C]1CC=CC(=O)C1 + [H] (hydrogen atom) | 98.1
C-H: N#CCC1C[C]=CC(=O)C1 + [H] (hydrogen atom) | 108.9
C-H: N#CCC1CC=[C]C(=O)C1 + [H] (hydrogen atom) | 113.3
C-C: [C]#N + [CH2]C1CC=CC(=O)C1 | 121.2